## Vibrations (computed, isolated molecules, harmonic)

### N#Cc1ccc(CC(=O)NO)cc1, C9H8N2O2

Frequencies (harmonic, cm-1): 25, 32, 69, 118, 149, 223, 262, 281, 323, 386, 408, 416, 431, 457, 481, 548, 556, 631, 655, 713, 724, 796, 836, 857, 877, 927, 976, 993, 996, 1042, 1076, 1129, 1164, 1201, 1218, 1230, 1295, 1310, 1332, 1358, 1434, 1450, 1482, 1547, 1568, 1613, 1660, 1734, 2283, 3062, 3116, 3181, 3201, 3211, 3215, 3586, 3628
Zero-point energy: 415.5 kJ/mol
Entropy at 298.15 K (vibrations below 60 cm^-1 counted as 60): 450.0 J/(mol K)
Rotational constants (GHz): 2.177, 0.347, 0.337

### C=C(C)[C@@H](F)CC(C)C, C8H15F

Frequencies (harmonic, cm-1): 57, 65, 94, 152, 187, 231, 233, 251, 284, 322, 350, 411, 437, 465, 564, 574, 740, 787, 845, 910, 930, 932, 970, 980, 986, 1024, 1036, 1071, 1094, 1153, 1171, 1206, 1253, 1300, 1333, 1357, 1368, 1383, 1402, 1407, 1417, 1423, 1462, 1483, 1492, 1498, 1502, 1508, 1512, 1519, 1708, 3024, 3027, 3029, 3035, 3039, 3070, 3088, 3099, 3103, 3104, 3111, 3116, 3134, 3142, 3231
Zero-point energy: 563.4 kJ/mol
Entropy at 298.15 K (vibrations below 60 cm^-1 counted as 60): 427.9 J/(mol K)
Rotational constants (GHz): 2.101, 1.007, 0.939

### CC(C)CC(=O)n1cc(O[C@@H](C)N)cn1, C10H17N3O2

Frequencies (harmonic, cm-1): 29, 37, 53, 73, 83, 107, 143, 169, 213, 228, 236, 260, 305, 317, 342, 351, 365, 390, 421, 438, 478, 507, 558, 607, 641, 675, 722, 770, 788, 846, 851, 871, 873, 914, 938, 946, 953, 975, 982, 1028, 1032, 1067, 1096, 1136, 1154, 1191, 1201, 1212, 1235, 1279, 1304, 1318, 1324, 1368, 1373, 1382, 1408, 1410, 1419, 1427, 1444, 1458, 1460, 1476, 1493, 1498, 1501, 1502, 1512, 1515, 1638, 1675, 1777, 3028, 3031, 3046, 3050, 3053, 3070, 3101, 3108, 3114, 3117, 3132, 3133, 3149, 3257, 3295, 3521, 3612
Zero-point energy: 715.3 kJ/mol
Entropy at 298.15 K (vibrations below 60 cm^-1 counted as 60): 530.0 J/(mol K)
Rotational constants (GHz): 1.490, 0.254, 0.240

### COP(=O)(OC)c1ccc(C2CC2)cc1, C11H15O3P

Frequencies (harmonic, cm-1): 23, 43, 65, 68, 86, 106, 110, 122, 147, 185, 208, 235, 263, 302, 335, 395, 408, 412, 447, 494, 548, 558, 637, 649, 740, 764, 799, 823, 829, 838, 854, 864, 926, 928, 978, 999, 1038, 1052, 1066, 1077, 1084, 1104, 1129, 1133, 1161, 1189, 1192, 1204, 1207, 1209, 1216, 1216, 1249, 1297, 1319, 1338, 1406, 1443, 1477, 1480, 1482, 1508, 1508, 1515, 1517, 1518, 1546, 1607, 1655, 3044, 3056, 3127, 3139, 3146, 3149, 3164, 3170, 3171, 3175, 3176, 3194, 3200, 3233, 3246
Zero-point energy: 644.3 kJ/mol
Entropy at 298.15 K (vibrations below 60 cm^-1 counted as 60): 536.1 J/(mol K)
Rotational constants (GHz): 1.347, 0.254, 0.248

### C=CO[C@@H](/C=C/Oc1ccccc1)CO, C12H14O3

Frequencies (harmonic, cm-1): 24, 44, 47, 82, 95, 124, 161, 212, 222, 241, 261, 292, 326, 397, 408, 422, 480, 491, 511, 586, 618, 622, 704, 705, 721, 770, 827, 840, 844, 844, 856, 913, 965, 973, 983, 988, 990, 1000, 1017, 1045, 1086, 1100, 1115, 1125, 1164, 1174, 1192, 1225, 1250, 1269, 1288, 1311, 1328, 1344, 1357, 1358, 1384, 1393, 1433, 1446, 1492, 1502, 1531, 1640, 1648, 1680, 1735, 3021, 3034, 3115, 3178, 3182, 3182, 3185, 3192, 3199, 3204, 3208, 3214, 3274, 3828
Zero-point energy: 623.5 kJ/mol
Entropy at 298.15 K (vibrations below 60 cm^-1 counted as 60): 505.3 J/(mol K)
Rotational constants (GHz): 1.391, 0.265, 0.232

### CC(=O)NC1CCN(/C=C/[C@@H]2CC[C@@H]3CSCC[C@@H]3O2)CC1, C17H28N2O2S

Frequencies (harmonic, cm-1): 14, 21, 31, 45, 58, 60, 92, 97, 127, 147, 170, 178, 192, 213, 234, 239, 274, 302, 311, 332, 342, 356, 370, 380, 404, 439, 463, 483, 500, 504, 533, 548, 599, 624, 632, 653, 692, 700, 739, 777, 792, 795, 820, 842, 853, 866, 877, 910, 923, 931, 944, 953, 970, 976, 978, 999, 1004, 1014, 1031, 1048, 1057, 1065, 1067, 1079, 1102, 1110, 1122, 1128, 1146, 1164, 1173, 1177, 1197, 1212, 1223, 1231, 1250, 1257, 1261, 1263, 1272, 1289, 1316, 1323, 1329, 1332, 1335, 1352, 1355, 1360, 1372, 1372, 1378, 1380, 1382, 1388, 1396, 1402, 1406, 1410, 1419, 1425, 1464, 1470, 1475, 1478, 1486, 1491, 1495, 1496, 1498, 1513, 1526, 1540, 1712, 1739, 2932, 2964, 2965, 2967, 3021, 3038, 3040, 3043, 3046, 3052, 3054, 3055, 3057, 3058, 3071, 3089, 3090, 3093, 3104, 3110, 3110, 3112, 3116, 3133, 3156, 3182, 3190, 3625
Zero-point energy: 1157.6 kJ/mol
Entropy at 298.15 K (vibrations below 60 cm^-1 counted as 60): 642.9 J/(mol K)
Rotational constants (GHz): 0.458, 0.103, 0.101